Bond dissociation enthalpies (computed, isolated molecules, 298.15 K, machine-learned potential, ±0.5 kcal/mol)

**C=CCC(=O)C=CCNC(C)=O**

{"bond": "C-C", "radicals_formed": "[CH]=C + [CH2]C(=O)C=CCNC(C)=O", "bond_dissociation_enthalpy_kcal_per_mol": 94.1}
{"bond": "C-C", "radicals_formed": "[CH2]C=C + CC(=O)NCC=C[C]=O", "bond_dissociation_enthalpy_kcal_per_mol": 68.5}
{"bond": "C-C", "radicals_formed": "C=CC[C]=O + [CH]=CCNC(C)=O", "bond_dissociation_enthalpy_kcal_per_mol": 96.3}
{"bond": "C-C", "radicals_formed": "[CH]=CC(=O)CC=C + [CH2]NC(C)=O", "bond_dissociation_enthalpy_kcal_per_mol": 94.4}
{"bond": "C-N", "radicals_formed": "[CH2]C=CC(=O)CC=C + CC([NH])=O", "bond_dissociation_enthalpy_kcal_per_mol": 77.7}
{"bond": "C-N", "radicals_formed": "C=CCC(=O)C=CC[NH] + C[C]=O", "bond_dissociation_enthalpy_kcal_per_mol": 96.3}
{"bond": "C-C", "radicals_formed": "C=CCC(=O)C=CCN[C]=O + [CH3]", "bond_dissociation_enthalpy_kcal_per_mol": 88.4}
{"bond": "C-H", "radicals_formed": "[CH]=CCC(=O)C=CCNC(C)=O + [H]", "bond_dissociation_enthalpy_kcal_per_mol": 111.3}
{"bond": "C-H", "radicals_formed": "C=[C]CC(=O)C=CCNC(C)=O + [H]", "bond_dissociation_enthalpy_kcal_per_mol": 108.7}
{"bond": "C-H", "radicals_formed": "C=C[CH]C(=O)C=CCNC(C)=O + [H]", "bond_dissociation_enthalpy_kcal_per_mol": 79.7}
{"bond": "C-H", "radicals_formed": "C=CCC(=O)[C]=CCNC(C)=O + [H]", "bond_dissociation_enthalpy_kcal_per_mol": 108.8}
{"bond": "C-H", "radicals_formed": "C=CCC(=O)C=[C]CNC(C)=O + [H]", "bond_dissociation_enthalpy_kcal_per_mol": 107.1}
{"bond": "C-H", "radicals_formed": "C=CCC(=O)C=C[CH]NC(C)=O + [H]", "bond_dissociation_enthalpy_kcal_per_mol": 76.2}
{"bond": "N-H", "radicals_formed": "C=CCC(=O)C=CC[N]C(C)=O + [H]", "bond_dissociation_enthalpy_kcal_per_mol": 108.8}
{"bond": "C-H", "radicals_formed": "[CH2]C(=O)NCC=CC(=O)CC=C + [H]", "bond_dissociation_enthalpy_kcal_per_mol": 98.4}

**C=CCC(=O)C=CCOC**

{"bond": "C-C", "radicals_formed": "[CH]=C + [CH2]C(=O)C=CCOC", "bond_dissociation_enthalpy_kcal_per_mol": 93.9}
{"bond": "C-C", "radicals_formed": "[CH2]C=C + COCC=C[C]=O", "bond_dissociation_enthalpy_kcal_per_mol": 68.4}
{"bond": "C-C", "radicals_formed": "C=CC[C]=O + [CH]=CCOC", "bond_dissociation_enthalpy_kcal_per_mol": 97.1}
{"bond": "C-C", "radicals_formed": "[CH]=CC(=O)CC=C + [CH2]OC", "bond_dissociation_enthalpy_kcal_per_mol": 97.8}
{"bond": "C-O", "radicals_formed": "[CH2]C=CC(=O)CC=C + C[O]", "bond_dissociation_enthalpy_kcal_per_mol": 68.0}
{"bond": "C-O", "radicals_formed": "C=CCC(=O)C=CC[O] + [CH3]", "bond_dissociation_enthalpy_kcal_per_mol": 84.5}
{"bond": "C-H", "radicals_formed": "[CH]=CCC(=O)C=CCOC + [H]", "bond_dissociation_enthalpy_kcal_per_mol": 111.0}
{"bond": "C-H", "radicals_formed": "C=[C]CC(=O)C=CCOC + [H]", "bond_dissociation_enthalpy_kcal_per_mol": 108.8}
{"bond": "C-H", "radicals_formed": "C=C[CH]C(=O)C=CCOC + [H]", "bond_dissociation_enthalpy_kcal_per_mol": 81.0}
{"bond": "C-H", "radicals_formed": "C=CCC(=O)[C]=CCOC + [H]", "bond_dissociation_enthalpy_kcal_per_mol": 109.8}
{"bond": "C-H", "radicals_formed": "C=CCC(=O)C=[C]COC + [H]", "bond_dissociation_enthalpy_kcal_per_mol": 109.4}
{"bond": "C-H", "radicals_formed": "C=CCC(=O)C=C[CH]OC + [H]", "bond_dissociation_enthalpy_kcal_per_mol": 76.6}
{"bond": "C-H", "radicals_formed": "[CH2]OCC=CC(=O)CC=C + [H]", "bond_dissociation_enthalpy_kcal_per_mol": 96.7}

**C=CCC=CC(=O)CC(=O)OC**

{"bond": "C-C", "radicals_formed": "[CH]=C + [CH2]C=CC(=O)CC(=O)OC", "bond_dissociation_enthalpy_kcal_per_mol": 83.8}
{"bond": "C-C", "radicals_formed": "[CH2]C=C + [CH]=CC(=O)CC(=O)OC", "bond_dissociation_enthalpy_kcal_per_mol": 87.4}
{"bond": "C-C", "radicals_formed": "[CH]=CCC=C + COC(=O)C[C]=O", "bond_dissociation_enthalpy_kcal_per_mol": 98.4}
{"bond": "C-C", "radicals_formed": "C=CCC=C[C]=O + [CH2]C(=O)OC", "bond_dissociation_enthalpy_kcal_per_mol": 78.4}
{"bond": "C-C", "radicals_formed": "[CH2]C(=O)C=CCC=C + CO[C]=O", "bond_dissociation_enthalpy_kcal_per_mol": 87.3}
{"bond": "C-O", "radicals_formed": "C=CCC=CC(=O)C[C]=O + C[O]", "bond_dissociation_enthalpy_kcal_per_mol": 101.3}
{"bond": "C-O", "radicals_formed": "C=CCC=CC(=O)CC([O])=O + [CH3]", "bond_dissociation_enthalpy_kcal_per_mol": 88.8}
{"bond": "C-H", "radicals_formed": "[CH]=CCC=CC(=O)CC(=O)OC + [H]", "bond_dissociation_enthalpy_kcal_per_mol": 111.2}
{"bond": "C-H", "radicals_formed": "C=[C]CC=CC(=O)CC(=O)OC + [H]", "bond_dissociation_enthalpy_kcal_per_mol": 108.0}
{"bond": "C-H", "radicals_formed": "C=C[CH]C=CC(=O)CC(=O)OC + [H]", "bond_dissociation_enthalpy_kcal_per_mol": 76.0}
{"bond": "C-H", "radicals_formed": "C=CC[C]=CC(=O)CC(=O)OC + [H]", "bond_dissociation_enthalpy_kcal_per_mol": 108.1}
{"bond": "C-H", "radicals_formed": "C=CCC=[C]C(=O)CC(=O)OC + [H]", "bond_dissociation_enthalpy_kcal_per_mol": 109.1}
{"bond": "C-H", "radicals_formed": "C=CCC=CC(=O)[CH]C(=O)OC + [H]", "bond_dissociation_enthalpy_kcal_per_mol": 93.6}
{"bond": "C-H", "radicals_formed": "[CH2]OC(=O)CC(=O)C=CCC=C + [H]", "bond_dissociation_enthalpy_kcal_per_mol": 99.8}